## Conformers (calculated, isolated molecules, atoms numbered as in the SMILES, hydrogens last, ±0.004 eV)

### O=C(O)c1ccc(F)cc1

conformer: shape | energy above the lowest (eV)
1: O1-C2-O3-H11 0°; O1-C2-C4-C5 -179° | 0.000
2: O1-C2-O3-H11 -172°; O1-C2-C4-C5 19° | 0.282

15
O=C(O)c1ccc(F)cc1 conformer 1, 0.000 eV
O 0.91 -0.88 2.69
C 1.26 -0.63 1.57
O 2.54 -0.74 1.16
C 0.35 -0.19 0.49
C 0.80 0.06 -0.81
C -0.09 0.47 -1.79
C -1.42 0.63 -1.45
F -2.28 1.03 -2.40
C -1.90 0.39 -0.18
C -1.00 -0.02 0.80
H 3.03 -1.04 1.94
H 1.85 -0.07 -1.04
H 0.24 0.67 -2.80
H -2.95 0.53 0.03
H -1.33 -0.22 1.80

15
O=C(O)c1ccc(F)cc1 conformer 2, 0.282 eV
O 0.10 1.25 2.80
C 0.52 1.35 1.68
O 1.37 2.35 1.36
C 0.14 0.41 0.58
C -1.01 -0.35 0.76
C -1.42 -1.25 -0.21
C -0.64 -1.38 -1.35
F -1.03 -2.25 -2.29
C 0.51 -0.65 -1.56
C 0.90 0.25 -0.58
H 1.51 2.38 0.41
H -1.57 -0.23 1.67
H -2.31 -1.85 -0.10
H 1.09 -0.80 -2.46
H 1.83 0.79 -0.72

### NC(=O)[C@@H]1C[C@@H](Cl)OC1=O

1: H11-N1-C2-O3 8°; N1-C2-C4-C5 164°; hydrogen bond N1-H···O10 2.09 Å | 0.000
2: H11-N1-C2-O3 8°; N1-C2-C4-C5 172°; hydrogen bond N1-H···O10 2.29 Å | 0.088

16
NC(=O)[C@@H]1C[C@@H](Cl)OC1=O conformer 1, 0.000 eV
N 0.88 -2.13 -1.14
C 0.30 -1.64 -0.03
O -0.22 -2.32 0.84
C 0.40 -0.13 0.14
C -0.57 0.44 1.16
C -0.80 1.84 0.62
Cl 0.42 2.99 1.25
O -0.67 1.75 -0.78
C 0.09 0.67 -1.11
O 0.42 0.45 -2.24
H 0.76 -3.12 -1.32
H 1.06 -1.51 -1.91
H 1.43 0.10 0.40
H -0.20 0.44 2.18
H -1.51 -0.12 1.13
H -1.77 2.28 0.84

16
NC(=O)[C@@H]1C[C@@H](Cl)OC1=O conformer 2, 0.088 eV
N -1.52 0.77 1.82
C -0.60 -0.12 1.38
O 0.14 -0.75 2.10
C -0.60 -0.31 -0.14
C 0.55 -1.17 -0.63
C 1.60 -0.13 -1.00
Cl 2.56 -0.59 -2.41
O 0.90 1.08 -1.31
C -0.37 1.02 -0.82
O -1.13 1.94 -0.91
H -1.51 1.01 2.79
H -1.95 1.40 1.16
H -1.58 -0.68 -0.44
H 0.27 -1.72 -1.52
H 0.92 -1.85 0.13
H 2.30 0.08 -0.20